## Computed tautomeric equilibria (isolated molecules, 298.15 K, ±1.7 kJ/mol)

{"tautomer_a": "N=C(S)Nc1ccco1", "tautomer_b": "NC(=S)Nc1ccco1", "delta_h_a_to_b_kj_per_mol": -46.0, "delta_g_a_to_b_kj_per_mol": -44.4}
{"tautomer_a": "N=C(S)N=C1CC=CO1", "tautomer_b": "NC(=S)Nc1ccco1", "delta_h_a_to_b_kj_per_mol": -69.8, "delta_g_a_to_b_kj_per_mol": -70.5}
{"tautomer_a": "NC(S)=Nc1ccco1", "tautomer_b": "NC(=S)Nc1ccco1", "delta_h_a_to_b_kj_per_mol": -25.9, "delta_g_a_to_b_kj_per_mol": -25.1}
{"tautomer_a": "NC(=S)N=C1CC=CO1", "tautomer_b": "NC(=S)Nc1ccco1", "delta_h_a_to_b_kj_per_mol": -25.0, "delta_g_a_to_b_kj_per_mol": -26.4}
{"tautomer_a": "CCC=C(O)CCO", "tautomer_b": "CCCC(=O)CCO", "delta_h_a_to_b_kj_per_mol": -47.4, "delta_g_a_to_b_kj_per_mol": -48.2}
{"tautomer_a": "CCCC(O)=CCO", "tautomer_b": "CCCC(=O)CCO", "delta_h_a_to_b_kj_per_mol": -43.4, "delta_g_a_to_b_kj_per_mol": -45.3}
{"tautomer_a": "CC=C(O)N(C)CSC", "tautomer_b": "CCC(=O)N(C)CSC", "delta_h_a_to_b_kj_per_mol": -99.0, "delta_g_a_to_b_kj_per_mol": -101.9}
{"tautomer_a": "COCN=C(O)CSC", "tautomer_b": "COCNC(=O)CSC", "delta_h_a_to_b_kj_per_mol": -57.0, "delta_g_a_to_b_kj_per_mol": -58.3}
{"tautomer_a": "COCNC(O)=CSC", "tautomer_b": "COCNC(=O)CSC", "delta_h_a_to_b_kj_per_mol": -81.5, "delta_g_a_to_b_kj_per_mol": -79.5}
{"tautomer_a": "CC(C)C(C)(C)C=CO", "tautomer_b": "CC(C)C(C)(C)CC=O", "delta_h_a_to_b_kj_per_mol": -32.9, "delta_g_a_to_b_kj_per_mol": -33.9}
{"tautomer_a": "OC1=CCCCC1Cl", "tautomer_b": "O=C1CCCCC1Cl", "delta_h_a_to_b_kj_per_mol": -34.6, "delta_g_a_to_b_kj_per_mol": -34.8}
{"tautomer_a": "OC1=C(Cl)CCCC1", "tautomer_b": "O=C1CCCCC1Cl", "delta_h_a_to_b_kj_per_mol": -22.2, "delta_g_a_to_b_kj_per_mol": -22.3}